Bond dissociation enthalpies of O=C1CCC(S)CC1CO, calculated (isolated molecules, 298.15 K, from a machine-learned potential, ±0.5 kcal/mol)

| bond | radicals formed | bond dissociation enthalpy (kcal/mol) |
| --- | --- | --- |
| C-S | O=C1CC[CH]CC1CO + sulfanyl radical, [SH] | 74.4 |
| C-C | O=C1[CH]CC(S)CC1 + [CH2]O | 80.6 |
| S-H | O=C1CCC([S])CC1CO + hydrogen atom, [H] | 87.7 |
| C-H | O=C1CCC(S)C[C]1CO + hydrogen atom, [H] | 90.3 |
| C-H | O=C1[CH]CC(S)CC1CO + hydrogen atom, [H] | 91.9 |
| C-H | O=C1CC[C](S)CC1CO + hydrogen atom, [H] | 93.3 |
| C-H | O=C1CCC(S)CC1[CH]O + hydrogen atom, [H] | 95.5 |
| C-O | [CH2]C1CC(S)CCC1=O + hydroxyl radical, [OH] | 96.6 |
| C-H | O=C1C[CH]C(S)CC1CO + hydrogen atom, [H] | 99.4 |
| C-H | O=C1CCC(S)[CH]C1CO + hydrogen atom, [H] | 99.5 |
| O-H | [O]CC1CC(S)CCC1=O + hydrogen atom, [H] | 107.4 |